Reaction enthalpies from bond strengths (computed, gas phase, 298.15 K, bond dissociation enthalpies in kJ/mol, ±2 kJ/mol)

N#CCC#CCS + C -> CC#CCS + CC#N; broken C-C in N#CCC#CCS 478, C-H in C 438; formed C-C in CC#CCS 527, C-H in CC#N 403; ΔH 916 - 930 = -14 kJ/mol

N#CCC#CC[N+](=O)[O-] + F -> O=[N+]([O-])CF + C#CCC#N; broken C-C in N#CCC#CC[N+](=O)[O-] 505, F-H in F 570; formed C-F in O=[N+]([O-])CF 455, C-H in C#CCC#N 562; ΔH 1075 - 1017 = 58 kJ/mol

NC(=O)CC#CCBr + ClCl -> Cl + NC(=O)C(Cl)C#CCBr; broken H-C in NC(=O)CC#CCBr 363, Cl-Cl in ClCl 242; formed H-Cl in Cl 431, C-Cl in NC(=O)C(Cl)C#CCBr 266; ΔH 605 - 697 = -92 kJ/mol